Calculated binding of pairs of molecules (isolated molecules, best geometry found, against the relaxed molecules far apart, machine-learned potential, ±0.4 kJ/mol):

| pair | binding energy (kJ/mol) | closest contact |
| --- | --- | --- |
| C=CCOC=N with O (water) | 30.8 | N···H 1.97 Å |